**Computed bonds broken and formed (isolated molecules, 298.15 K, bond dissociation enthalpies in kJ/mol, machine-learned potential, ±2 kJ/mol)**

CCc1cnc(CO)nc1 + S → CCc1cnc(S)nc1 + CO; broken C-C in CCc1cnc(CO)nc1 420, S-H in S 380; formed C-S in CCc1cnc(S)nc1 365, C-H in CO 402; ΔH 800 - 767 = 33 kJ/mol

O=[N+]([O-])C=CC(F)(F)F + [H][H] → C=CC(F)(F)F + O=[NH+][O-]; broken C-N in O=[N+]([O-])C=CC(F)(F)F 287, H-H in [H][H] 435; formed C-H in C=CC(F)(F)F 472, N-H in O=[NH+][O-] 294; ΔH 722 - 766 = -44 kJ/mol

O=CC1CCCC(O)O1 + ClCl → Cl + O=CC1CC(Cl)CC(O)O1; broken H-C in O=CC1CCCC(O)O1 419, Cl-Cl in ClCl 242; formed H-Cl in Cl 431, C-Cl in O=CC1CC(Cl)CC(O)O1 359; ΔH 661 - 790 = -129 kJ/mol

ONc1ncc(Br)cn1 + C → Cc1ncc(Br)cn1 + NO; broken C-N in ONc1ncc(Br)cn1 371, C-H in C 438; formed C-C in Cc1ncc(Br)cn1 434, N-H in NO 355; ΔH 809 - 789 = 20 kJ/mol

CSc1ccnc(CO)c1 + Cl → CSc1ccnc(C(O)Cl)c1 + [H][H]; broken C-H in CSc1ccnc(CO)c1 334, Cl-H in Cl 431; formed C-Cl in CSc1ccnc(C(O)Cl)c1 286, H-H in [H][H] 435; ΔH 765 - 721 = 44 kJ/mol